Geometry and vibrations (calculated, isolated molecules, Å, at the energy minimum):

**CSN1CC[C@H](C(N)=O)CC1=O, C7H12N2O2S**

24
C7H12N2O2S
N 0.84 1.12 -0.01
H 1.43 -2.13 0.28
H -0.91 -0.06 -2.68
C 0.04 -1.34 -1.22
H 0.86 0.03 -2.65
H 2.17 -1.24 -1.03
S 0.93 2.54 0.93
C -0.04 -0.05 -2.03
H -1.22 1.94 1.85
H -0.31 -1.69 1.40
C 1.30 -1.27 -0.37
H -1.15 1.19 -0.67
C -1.26 -1.52 -0.45
H -2.04 -1.81 1.40
C 1.37 -0.04 0.51
N -1.18 -1.69 0.89
H 0.10 -2.19 -1.90
H -0.29 3.06 2.86
H 0.01 2.07 -1.66
O 1.89 -0.09 1.61
C -0.14 1.15 -1.11
C -0.23 2.16 2.25
H 0.14 1.34 2.85
O -2.33 -1.51 -1.03

Vibrational wavenumbers, cm⁻¹: 38, 53, 69, 106, 138, 175, 185, 268, 281, 285, 317, 358, 372, 403, 480, 522, 557, 580, 632, 664, 705, 723, 745, 834, 871, 912, 965, 975, 985, 997, 1042, 1074, 1100, 1122, 1172, 1176, 1230, 1257, 1319, 1325, 1338, 1340, 1361, 1381, 1403, 1439, 1462, 1481, 1493, 1496, 1528, 1639, 1729, 1755, 3026, 3045, 3055, 3057, 3074, 3110, 3114, 3126, 3138, 3153, 3598, 3733
Zero-point energy: 515 kJ/mol
Entropy at 298.15 K (vibrations below 60 cm^-1 counted as 60): 464.6 J/(mol K)
Rotational constants (GHz): 1.312, 0.602, 0.595

**C=C[C@H](S)S/C=C/C=O, C6H8OS2**

17
C6H8OS2
C 1.90 1.93 2.08
C 0.51 1.49 1.97
C -1.16 -1.17 -0.57
H -2.99 -2.35 0.34
S -2.75 -1.97 -0.92
H 1.18 -1.56 -1.91
H 0.87 -0.33 -3.26
H -0.45 -1.91 -0.20
S -1.45 0.07 0.73
C 0.53 -0.82 -2.36
C 0.16 0.63 1.00
C -0.66 -0.54 -1.83
H -1.31 0.20 -2.27
H -0.20 1.88 2.69
O 2.32 2.70 2.91
H 0.91 0.28 0.30
H 2.58 1.49 1.32

Vibrational wavenumbers, cm⁻¹: 40, 65, 67, 107, 129, 202, 224, 240, 290, 298, 314, 364, 423, 558, 630, 754, 794, 804, 867, 908, 949, 972, 985, 1014, 1014, 1141, 1166, 1188, 1228, 1263, 1305, 1317, 1412, 1458, 1622, 1683, 1741, 2693, 2911, 3091, 3142, 3148, 3170, 3190, 3246
Zero-point energy: 324 kJ/mol
Entropy at 298.15 K (vibrations below 60 cm^-1 counted as 60): 443.6 J/(mol K)
Rotational constants (GHz): 2.492, 0.486, 0.417

**CC(=O)[C@H]1CCC[C@H]2CCO[C@H]2N1, C10H17NO2**

30
C10H17NO2
O -0.43 -1.65 2.15
H -1.95 0.22 3.44
C -1.41 1.24 0.27
H 0.54 -1.98 0.01
C 2.77 -0.48 -2.76
H -0.79 2.64 -1.23
H -2.12 2.02 0.56
H 1.07 -0.34 1.81
C -0.34 1.86 -0.61
C -1.85 -1.50 2.17
H 0.40 2.38 0.02
H 3.27 0.40 -2.36
H -1.98 0.50 -0.30
C 0.08 -0.58 1.39
N 0.20 -1.02 0.01
H -0.41 1.38 2.15
C -0.91 0.61 1.57
H -0.34 0.42 -2.20
H 1.89 0.25 -0.15
H 3.49 -1.20 -3.12
C -2.05 -0.02 2.38
H -3.03 0.33 2.05
H 2.15 -0.15 -3.60
O 1.81 -2.34 -1.64
H -2.27 -1.83 1.22
H -2.23 -2.13 2.97
H 1.09 1.44 -2.15
C 1.11 -0.23 -0.78
C 0.38 0.89 -1.53
C 1.89 -1.13 -1.73

Vibrational wavenumbers, cm⁻¹: 34, 63, 125, 150, 154, 181, 247, 250, 295, 329, 344, 388, 416, 474, 527, 536, 570, 630, 636, 731, 794, 803, 855, 873, 888, 924, 939, 958, 981, 988, 998, 1026, 1040, 1057, 1066, 1115, 1140, 1143, 1173, 1186, 1210, 1220, 1245, 1249, 1251, 1287, 1298, 1314, 1332, 1350, 1359, 1368, 1381, 1391, 1394, 1399, 1403, 1413, 1473, 1475, 1485, 1487, 1492, 1495, 1497, 1525, 1770, 2883, 2970, 3010, 3028, 3030, 3032, 3048, 3049, 3064, 3068, 3080, 3085, 3113, 3120, 3129, 3163, 3498
Zero-point energy: 700 kJ/mol
Entropy at 298.15 K (vibrations below 60 cm^-1 counted as 60): 450.3 J/(mol K)
Rotational constants (GHz): 1.432, 0.557, 0.430

**CC(=O)[C@H]1CCC[C@H]2CCO[C@@H]2N1, C10H17NO2**

30
C10H17NO2
H -2.95 -1.37 2.21
C 1.15 -0.05 0.11
H 2.18 2.46 0.36
C -1.69 -0.01 0.03
H -1.42 -1.97 -0.76
H 2.71 2.52 -1.33
C -0.93 -1.34 0.00
H 1.24 0.61 -1.88
H 4.08 0.97 0.50
H 0.77 0.29 1.09
H -0.33 2.37 0.04
C 2.35 1.86 -0.54
H -1.30 0.38 -2.06
H -1.49 0.51 0.97
C -2.56 -2.29 1.78
C -1.14 -2.09 1.32
O 2.53 -0.36 0.26
H 3.82 0.39 -1.16
C -0.21 1.85 -0.91
H -3.21 -2.56 0.95
O -0.20 -2.51 1.96
N 0.48 -1.24 -0.36
C 3.32 0.72 -0.25
C 1.10 1.08 -0.91
H -2.76 -0.26 0.05
H -2.59 -3.07 2.54
H -2.30 1.58 -1.26
H -0.18 2.61 -1.69
C -1.42 0.95 -1.13
H 0.96 -2.03 0.07

Vibrational wavenumbers, cm⁻¹: 30, 57, 94, 125, 152, 174, 217, 263, 298, 319, 334, 354, 365, 451, 506, 539, 547, 589, 654, 680, 755, 808, 850, 872, 876, 913, 928, 960, 971, 993, 1000, 1020, 1046, 1078, 1099, 1117, 1128, 1152, 1181, 1190, 1207, 1213, 1224, 1245, 1264, 1284, 1306, 1322, 1336, 1347, 1373, 1374, 1381, 1387, 1395, 1398, 1414, 1426, 1474, 1486, 1489, 1494, 1496, 1506, 1512, 1537, 1772, 2919, 2984, 3011, 3027, 3033, 3034, 3035, 3045, 3047, 3069, 3080, 3087, 3097, 3115, 3117, 3161, 3507
Zero-point energy: 698 kJ/mol
Entropy at 298.15 K (vibrations below 60 cm^-1 counted as 60): 458.4 J/(mol K)
Rotational constants (GHz): 1.353, 0.587, 0.442

**CC(=O)[C@H]1CCC[C@@H]2CCO[C@H]2N1, C10H17NO2**

30
C10H17NO2
C -1.02 1.41 3.61
H -1.96 1.24 4.14
H 1.27 -2.07 -0.61
C -0.32 -1.61 0.76
C 0.49 -0.58 1.55
H -1.18 1.24 -0.22
C 0.66 0.73 -3.39
H 1.59 0.50 -0.67
C 0.67 -0.74 -2.95
C 0.07 0.90 1.33
H 1.69 -1.10 -2.83
H -0.23 0.96 -3.97
H 0.15 -1.39 -3.65
H -0.29 -2.56 1.29
O 0.64 1.51 -2.19
H -0.74 2.46 3.72
N -0.19 1.31 -0.03
H 1.54 0.99 -3.97
H -0.29 -2.71 -1.09
C -1.20 1.14 2.14
H -1.07 -0.48 -1.72
H 1.54 -0.68 1.29
C 0.58 0.66 -1.06
H -0.23 0.81 4.04
O -2.29 1.11 1.62
C 0.00 -0.65 -1.59
H 0.86 1.52 1.77
H -1.37 -1.30 0.72
H 0.43 -0.80 2.62
C 0.20 -1.84 -0.66

Vibrational wavenumbers, cm⁻¹: 47, 72, 88, 106, 136, 153, 213, 251, 293, 305, 334, 347, 382, 453, 518, 534, 579, 620, 673, 678, 738, 806, 817, 855, 862, 911, 940, 952, 975, 989, 1003, 1023, 1048, 1082, 1097, 1117, 1127, 1150, 1172, 1197, 1207, 1216, 1226, 1244, 1258, 1272, 1299, 1320, 1328, 1350, 1360, 1373, 1381, 1390, 1399, 1401, 1413, 1429, 1473, 1486, 1490, 1495, 1499, 1504, 1530, 1540, 1770, 2973, 3005, 3007, 3014, 3032, 3036, 3036, 3044, 3047, 3067, 3075, 3081, 3082, 3112, 3121, 3164, 3518
Zero-point energy: 698 kJ/mol
Entropy at 298.15 K (vibrations below 60 cm^-1 counted as 60): 460.8 J/(mol K)
Rotational constants (GHz): 1.575, 0.522, 0.448